Isomers of C8H11N3O (calculated, isolated molecules, 298.15 K, ±2 kJ/mol)

| isomer | ΔH relative to the lowest isomer listed (kJ/mol) |
| --- | --- |
| NC[C@@H](Cc1ccncc1)N=O | 283.9 |
| CN(Cc1ccc(N)cc1)N=O | 237.5 |
| CC(=O)Nc1ccncc1CN | 0.0 |